**Computed geometry and vibrations of COC(=O)[C@@H]1CCC[C@H](OC(C)=O)C1, C10H16O4 (gas phase, Å, at the energy minimum)**

Vibrational wavenumbers, cm⁻¹: 21, 43, 55, 74, 95, 104, 121, 159, 200, 217, 268, 278, 300, 309, 366, 371, 453, 474, 511, 555, 614, 661, 709, 772, 812, 862, 883, 916, 925, 936, 958, 994, 1020, 1046, 1067, 1073, 1088, 1090, 1125, 1165, 1182, 1186, 1211, 1226, 1240, 1285, 1287, 1294, 1317, 1339, 1345, 1376, 1384, 1400, 1402, 1415, 1424, 1479, 1481, 1488, 1492, 1495, 1496, 1498, 1509, 1514, 1792, 1796, 3026, 3031, 3038, 3049, 3056, 3065, 3066, 3066, 3087, 3094, 3098, 3116, 3141, 3147, 3179, 3182
Zero-point energy: 160.8 kcal/mol
Entropy at 298.15 K (vibrations below 60 cm^-1 counted as 60): 512.3 J/(mol K)
Rotational constants (GHz): 1.214, 0.346, 0.294

30
COC(=O)[C@@H]1CCC[C@H](OC(C)=O)C1 C10H16O4
O 2.06 1.25 0.96
C -1.59 -0.72 -1.68
H -3.75 -1.08 -3.11
H 1.03 -0.08 -1.14
O 3.42 -0.27 0.01
C -0.88 -0.71 -0.35
H -0.31 1.72 1.86
H 4.36 2.32 1.47
C 0.03 0.70 2.07
H 3.86 2.78 -0.15
H -0.54 -1.73 -0.14
C 3.23 0.84 0.44
H -2.28 0.68 0.51
C 0.99 0.28 0.98
C -3.04 -1.90 -3.07
H 1.42 -0.70 1.21
H 5.17 1.60 0.06
O -2.30 -1.85 -1.85
H -0.03 1.24 -0.64
C -1.87 -0.31 0.75
H -2.70 -1.01 0.78
H -1.87 0.08 2.88
H 0.54 0.72 3.03
O -1.57 0.17 -2.49
H -3.56 -2.85 -3.05
H -2.37 -1.84 -3.92
C 0.31 0.24 -0.38
C 4.23 1.95 0.45
H -0.83 -1.25 2.39
C -1.17 -0.24 2.11